Calculated proton affinities of Cc1ccc(C=CC(C=O)c2ccncc2)cc1 (isolated molecules, 298.15 K, ±0.03 eV)

ion formed	atom	proton affinity (eV)
Cc1ccc(C=CC(C=O)c2cc[nH+]cc2)cc1	N	9.913
Cc1ccc(C=CC(C=[OH+])c2ccncc2)cc1	O	8.644